# Reaction thermochemistry (calculated, isolated molecules, 298.15 K, ±3 kJ/mol)

reaction: ΔH (kJ/mol), Gibbs energy of reaction (kJ/mol), log10 K
CC(O)=Cc1ccco1 + Br (hydrogen bromide) → CC(O)(Br)Cc1ccco1: -46.3, 0.3, -0.0
CC(S)CCC(C)(C)C + C (methane) → CC(C)(C)C (neopentane) + CCC(C)S: 6.1, 2.7, -0.5